Bond strengths (computed, gas phase, 298.15 K, ±0.5 kcal/mol):

Cc1ccc2cccc(CN)c2c1

bond: radicals formed; bond dissociation enthalpy (kcal/mol)
- C-H: Cc1ccc2[c]ccc(CN)c2c1 + hydrogen atom, [H]; 113.1
- C-H: Cc1c[c]c2cccc(CN)c2c1 + hydrogen atom, [H]; 112.8
- C-H: Cc1ccc2c[c]cc(CN)c2c1 + hydrogen atom, [H]; 112.6
- C-H: Cc1[c]cc2cccc(CN)c2c1 + hydrogen atom, [H]; 112.6
- C-H: Cc1ccc2cc[c]c(CN)c2c1 + hydrogen atom, [H]; 112.4
- C-H: Cc1[c]c2c(CN)cccc2cc1 + hydrogen atom, [H]; 111.4
- C-C: methyl radical, [CH3] + NCc1cccc2cc[c]cc12; 103.6
- N-H: Cc1ccc2cccc(C[NH])c2c1 + hydrogen atom, [H]; 99.9
- C-C: Cc1ccc2ccc[c]c2c1 + [CH2]N; 95.2
- C-H: [CH2]c1ccc2cccc(CN)c2c1 + hydrogen atom, [H]; 88.7
- C-H: Cc1ccc2cccc([CH]N)c2c1 + hydrogen atom, [H]; 79.8
- C-N: [CH2]c1cccc2ccc(C)cc12 + amino radical, [NH2]; 72.0

CSCc1ccc(Cl)cc1

- C-H: CSCc1c[c]c(Cl)cc1 + hydrogen atom, [H]; 114.4
- C-H: CSCc1[c]cc(Cl)cc1 + hydrogen atom, [H]; 113.4
- C-Cl: CSCc1cc[c]cc1 + chlorine atom, [Cl]; 97.1
- C-C: [CH2]SC + Clc1cc[c]cc1; 96.5
- C-H: [CH2]SCc1ccc(Cl)cc1 + hydrogen atom, [H]; 94.3
- C-H: CS[CH]c1ccc(Cl)cc1 + hydrogen atom, [H]; 83.5
- C-S: methyl radical, [CH3] + [S]Cc1ccc(Cl)cc1; 75.2
- C-S: C[S] + [CH2]c1ccc(Cl)cc1; 61.2